Isomers (calculated, isolated molecules, 298.15 K, ±2 kJ/mol)

C3HClF3N3

isomer: relative enthalpy (kJ/mol)
FC(F)(F)n1cnnc1Cl: 47
FC(F)(F)c1nc(Cl)n[nH]1: 0

C9H9N3S

c1nc2cc3c(nc2[nH]1)CSCC3: 0
c1ccc(CNc2csnn2)cc1: 147
NCSc1ccnc2cccnc12: 56
Sc1ccccc1Cc1cnn[nH]1: 134